Reaction energies (calculated, isolated molecules, 298.15 K, from a machine-learned potential, ±2 kJ/mol)

reaction: type | heat of reaction (kJ/mol) | Gibbs energy of reaction (kJ/mol) | log10 K
- C#CCCC(C)CC + [H][H] (hydrogen) → C=CCCC(C)CC: hydrogenation of the C#C bond to C=C | -165 | -128 | 22.3
- C#CCCC(C)CC + ClCl (chlorine) → C#CCCC(CC)CCl + Cl (hydrogen chloride): chlorination of a saturated carbon | -123 | -119 | 20.9
- C#CCCC(C)CC + C (methane) → C#C (acetylene) + CCCC(C)CC: exchange of groups with methane | 32 | 31 | -5.4
- C#CCCC(C)CC + ClCl (chlorine) → C#CC(Cl)CC(C)CC + Cl (hydrogen chloride): chlorination of a saturated carbon | -113 | -110 | 19.3
- C#CCCC(C)CN + [H][H] (hydrogen) → C=CCCC(C)CN: hydrogenation of the C#C bond to C=C | -165 | -127 | 22.2
- C#CCCC(C)CN + C (methane) → C#CCCCCN + CC (ethane): exchange of groups with methane | 16 | 13 | -2.2
- C#CCCC(C)CN + ClCl (chlorine) → C#CCCC(C)(Cl)CN + Cl (hydrogen chloride): chlorination of a saturated carbon | -142 | -138 | 24.2
- C#CCCC(C)CN + ClCl (chlorine) → C#CC(Cl)CC(C)CN + Cl (hydrogen chloride): chlorination of a saturated carbon | -116 | -112 | 19.7